## Reaction energies, calculated (gas phase, 298.15 K, from a machine-learned potential, ±3 kJ/mol)

reaction,heat of reaction (kJ/mol)
FC(F)(F)C1CCON1 + ClCl = FC(F)(F)C1(Cl)CCON1 + Cl,-113
FC(F)(F)C1CCSN1 + C = CC1CCSN1 + FC(F)F,23
FC(F)(F)C1CNC1 + ClCl = FC(F)(F)C1(Cl)CNC1 + Cl,-110
FC(F)(F)C1COCS1 + ClCl = FC(F)(F)C1SCOC1Cl + Cl,-131
FC(F)(F)C1NCCN1 + ClCl = FC(F)(F)C1NCC(Cl)N1 + Cl,-139
FC(F)(F)CC1CCC1 + [H][H] = CCCCCC(F)(F)F,-143